## Computed conformers (gas phase, atoms numbered as in the SMILES, hydrogens last, machine-learned potential, ±0.004 eV)

### CC(O)(O)CC(N)=O

| conformer | shape | ΔE (eV) |
| --- | --- | --- |
| 1 | C1-C2-O3-H12 76°; C1-C2-O4-H13 163°; C1-C2-C5-C6 -180°; C2-C5-C6-N7 -128°; C5-C6-N7-H16 174°; hydrogen bond O4-H···O8 1.88 Å | 0.000 |
| 2 | C1-C2-O3-H12 -178°; C1-C2-O4-H13 178°; C1-C2-C5-C6 -180°; C2-C5-C6-N7 180°; C5-C6-N7-H16 2°; hydrogen bond O3-H···O8 2.12 Å; hydrogen bond O4-H···O8 2.12 Å | 0.042 |
| 3 | C1-C2-O3-H12 -179°; C1-C2-O4-H13 -56°; C1-C2-C5-C6 -53°; C2-C5-C6-N7 -59°; C5-C6-N7-H16 15°; hydrogen bond N7-H···O4 2.10 Å | 0.116 |

### CC(O)(O)CCCl

| conformer | shape | ΔE (eV) |
| --- | --- | --- |
| 1 | C1-C2-O3-H11 -169°; C1-C2-O4-H12 -66°; C1-C2-C5-C6 -168°; C2-C5-C6-Cl7 -69° | 0.000 |
| 2 | C1-C2-O3-H11 58°; C1-C2-O4-H12 179°; C1-C2-C5-C6 64°; C2-C5-C6-Cl7 179° | 0.049 |
| 3 | C1-C2-O3-H11 -54°; C1-C2-O4-H12 173°; C1-C2-C5-C6 61°; C2-C5-C6-Cl7 176° | 0.062 |
| 4 | C1-C2-O3-H11 173°; C1-C2-O4-H12 -55°; C1-C2-C5-C6 -177°; C2-C5-C6-Cl7 -179° | 0.070 |
| 5 | C1-C2-O3-H11 178°; C1-C2-O4-H12 -52°; C1-C2-C5-C6 -63°; C2-C5-C6-Cl7 84° | 0.078 |

### CC(O)(O)CCO

| conformer | shape | ΔE (eV) |
| --- | --- | --- |
| 1 | C1-C2-O3-H11 68°; C1-C2-O4-H12 162°; C1-C2-C5-C6 174°; C2-C5-C6-O7 64°; C5-C6-O7-H17 -171°; hydrogen bond O4-H···O7 1.92 Å | 0.000 |
| 2 | C1-C2-O3-H11 -165°; C1-C2-O4-H12 -68°; C1-C2-C5-C6 -178°; C2-C5-C6-O7 -63°; C5-C6-O7-H17 -70°; hydrogen bond O3-H···O7 1.95 Å | 0.019 |
| 3 | C1-C2-O3-H11 56°; C1-C2-O4-H12 177°; C1-C2-C5-C6 65°; C2-C5-C6-O7 72°; C5-C6-O7-H17 -47°; hydrogen bond O7-H···O3 1.99 Å | 0.052 |
| 4 | C1-C2-O3-H11 -178°; C1-C2-O4-H12 -61°; C1-C2-C5-C6 -176°; C2-C5-C6-O7 74°; C5-C6-O7-H17 -47°; hydrogen bond O7-H···O4 1.98 Å | 0.056 |
| 5 | C1-C2-O3-H11 52°; C1-C2-O4-H12 -172°; C1-C2-C5-C6 -60°; C2-C5-C6-O7 79°; C5-C6-O7-H17 -179° | 0.159 |

### CC(O)(O)CO

| conformer | shape | ΔE (eV) |
| --- | --- | --- |
| 1 | C1-C2-O3-H10 73°; C1-C2-O4-H11 163°; C1-C2-C5-O6 -175°; C2-C5-O6-H14 -62°; hydrogen bond O4-H···O6 2.22 Å | 0.000 |
| 2 | C1-C2-O3-H10 176°; C1-C2-O4-H11 -50°; C1-C2-C5-O6 -63°; C2-C5-O6-H14 -53° | 0.080 |
| 3 | C1-C2-O3-H10 168°; C1-C2-O4-H11 -168°; C1-C2-C5-O6 -180°; C2-C5-O6-H14 -178°; hydrogen bond O3-H···O6 2.24 Å; hydrogen bond O4-H···O6 2.25 Å | 0.118 |
| 4 | C1-C2-O3-H10 -166°; C1-C2-O4-H11 -69°; C1-C2-C5-O6 168°; C2-C5-O6-H14 -165°; hydrogen bond O3-H···O6 2.12 Å | 0.149 |
| 5 | C1-C2-O3-H10 -167°; C1-C2-O4-H11 -71°; C1-C2-C5-O6 165°; C2-C5-O6-H14 167°; hydrogen bond O3-H···O6 2.11 Å | 0.152 |